Calculated forces (±0.014 nN), one bond to hydrogen stretched or pressed. Atoms in the order of the SMILES, hydrogens last

| molecule | bond | relaxed length (pm) | length (pm) | force on H, away from its neighbour (nN) | energy above the relaxed shape (zJ) |
| --- | --- | --- | --- | --- | --- |
| CC[C@@H](C#N)CC(F)(F)F | C6–H18 | 108.9 | 100.1 | 6.034 | 24 |
| Cc1ccc(/C=C/C(=O)O)cc1 | O10–H20 | 96.6 | 115.9 | -8.191 | 99 |
| CC(=O)O[C@@H]1C=CCC[C@H]1C1CC1 | C11–H25 | 108.2 | 99.5 | 6.166 | 25 |
| O=C(O)c1cccc(/C=C/CCO)c1 | C12–H24 | 109.5 | 100.8 | 5.684 | 23 |
| C[Si](C)(C)/C=C/[C@@H](N)C=O | C3–H14 | 109.1 | 130.9 | -6.287 | 84 |
| CC#C/N=C\C=C\CF | C6–H14 | 108.2 | 99.6 | 6.235 | 25 |